**Geometry and vibrations (calculated, isolated molecules, Å, at the energy minimum)**

C=CC(C)(C)CCc1ccccc1, C13H18

31
C=CC(C)(C)CCc1ccccc1 C13H18
H -2.5479 2.0505 -4.5752
C -1.0153 0.1099 -1.5795
H 0.4106 1.3943 3.1581
H 0.8416 0.2933 -2.6352
C 0.0785 -1.2416 2.5533
C -0.7621 1.2180 -3.7194
H 0.7421 1.1375 0.1328
C 1.3034 0.9161 2.7526
C 2.6097 -2.0640 1.3673
C -0.2166 0.5230 -2.6464
H -0.1818 -2.0967 1.9307
H 0.4173 -1.2289 -0.7337
C -2.9279 1.1058 -2.6839
H -3.9859 1.3279 -2.6942
C -2.3763 0.4106 -1.6129
H -0.1288 1.5264 -4.5395
H -0.8472 -0.7809 2.9011
C 0.1104 0.4011 0.6388
H 2.8059 -0.1026 0.6949
H -3.0092 0.0929 -0.7935
H -0.7362 0.9555 1.0548
C -0.4066 -0.5955 -0.3997
C -2.1214 1.5120 -3.7410
H 0.6181 -1.6120 3.4252
H 1.8978 0.5332 3.5821
C 2.1845 -0.8075 1.2423
H 3.5503 -2.3748 0.9356
C 0.9146 -0.2167 1.7963
H 2.0408 -2.8132 1.8997
H -1.1523 -1.2500 0.0533
H 1.8897 1.6766 2.2353

Vibrational wavenumbers, cm⁻¹: 21, 32, 72, 90, 119, 189, 242, 253, 288, 302, 312, 342, 363, 401, 410, 427, 500, 536, 590, 629, 699, 710, 736, 768, 778, 837, 858, 913, 928, 935, 949, 961, 986, 997, 1003, 1019, 1028, 1036, 1049, 1052, 1083, 1098, 1156, 1174, 1194, 1197, 1237, 1245, 1288, 1306, 1329, 1336, 1351, 1365, 1384, 1400, 1416, 1456, 1480, 1488, 1494, 1498, 1506, 1508, 1524, 1533, 1632, 1654, 1689, 3012, 3025, 3033, 3044, 3054, 3094, 3103, 3106, 3110, 3116, 3118, 3153, 3166, 3166, 3184, 3193, 3206, 3238
Zero-point energy: 721 kJ/mol
Entropy at 298.15 K (vibrations below 60 cm^-1 counted as 60): 475.6 J/(mol K)
Rotational constants (GHz): 1.790, 0.359, 0.339

C=CC(C)(C)CF, C6H11F

18
C=CC(C)(C)CF C6H11F
H 2.2674 0.5338 0.4815
H -0.4815 -2.0032 0.1987
H 1.2167 -1.7622 0.6124
C 0.1781 0.0652 0.1527
C 0.4127 -1.4271 -0.0402
F 0.7980 -0.0452 2.4667
H 0.6946 -1.6425 -1.0704
C 1.4553 0.8442 -0.1736
H 1.7505 0.6648 -1.2066
H -2.4933 0.3750 -2.1011
C -0.9473 0.5965 -0.6966
H 1.3019 1.9165 -0.0445
C -1.7132 -0.1066 -1.5295
H -0.4039 1.3974 1.7612
C -0.2191 0.3344 1.5990
H -1.1257 1.6646 -0.6049
H -1.1090 -0.2357 1.8671
H -1.5822 -1.1697 -1.6718

Vibrational wavenumbers, cm⁻¹: 91, 130, 228, 243, 281, 298, 324, 361, 378, 449, 566, 680, 755, 907, 945, 949, 965, 1000, 1028, 1032, 1060, 1089, 1216, 1242, 1288, 1316, 1346, 1402, 1403, 1428, 1457, 1493, 1501, 1506, 1518, 1523, 1690, 3035, 3039, 3047, 3105, 3112, 3114, 3127, 3128, 3131, 3158, 3244
Zero-point energy: 415 kJ/mol
Entropy at 298.15 K (vibrations below 60 cm^-1 counted as 60): 364.8 J/(mol K)
Rotational constants (GHz): 4.034, 1.754, 1.710

C=CC(C)(C)CN, C6H13N

20
C=CC(C)(C)CN C6H13N
N 1.8110 1.3650 -0.4554
H -2.1749 1.0947 0.5040
C -0.0204 -0.2863 1.3167
H 2.1686 0.7506 -1.1740
H -0.2416 -0.7421 -2.1015
C 0.0217 -1.0416 -1.0861
C -0.3636 0.0583 -0.1064
H -2.1416 0.6385 -1.2021
H 2.1491 1.0043 0.4281
H -0.5064 -1.9679 -0.8598
H -2.4316 -0.5886 0.0376
H 0.9781 -2.1353 1.0726
H 0.0314 1.6802 -1.4666
H 1.0907 -1.2519 -1.0608
C 0.3572 1.3760 -0.4694
H 0.8320 -1.5069 2.8004
C -1.8696 0.3154 -0.1959
C 0.6338 -1.3644 1.7478
H 0.0180 2.1519 0.2213
H -0.3419 0.4501 2.0496

Vibrational wavenumbers, cm⁻¹: 88, 133, 233, 242, 261, 293, 298, 325, 357, 400, 482, 516, 699, 723, 858, 870, 926, 937, 956, 966, 1017, 1033, 1062, 1126, 1147, 1209, 1242, 1320, 1333, 1374, 1397, 1405, 1417, 1458, 1487, 1495, 1499, 1508, 1525, 1669, 1689, 3024, 3027, 3032, 3073, 3101, 3106, 3110, 3112, 3119, 3153, 3238, 3501, 3587
Zero-point energy: 479 kJ/mol
Entropy at 298.15 K (vibrations below 60 cm^-1 counted as 60): 371.9 J/(mol K)
Rotational constants (GHz): 2.759, 2.383, 1.836